Conformers, calculated (gas phase, atoms numbered as in the SMILES, hydrogens last, ±0.004 eV):

**c1cnnc(SC[C@@H](Cc2c[nH]cn2)[C@]23CCCC[C@@H]2CCC3)c1**

conformer: shape, relative energy (eV)
- 1: N4-C5-S6-C7 2°; C5-S6-C7-C8 80°; S6-C7-C8-C9 60°; C7-C8-C9-C10 67°; C8-C9-C10-C11 114°; C8 on C15 axial; C23 on C15 equatorial; C21 on C20 equatorial, 0.000
- 2: N4-C5-S6-C7 -155°; C5-S6-C7-C8 64°; S6-C7-C8-C9 48°; C7-C8-C9-C10 -92°; C8-C9-C10-C11 -33°; C8 on C15 axial; C23 on C15 equatorial; C21 on C20 equatorial, 0.237
- 3: N4-C5-S6-C7 -154°; C5-S6-C7-C8 59°; S6-C7-C8-C9 48°; C7-C8-C9-C10 -96°; C8-C9-C10-C11 126°, 0.250
- 4: N4-C5-S6-C7 143°; C5-S6-C7-C8 -90°; S6-C7-C8-C9 69°; C7-C8-C9-C10 -122°; C8-C9-C10-C11 74°; C8 on C15 axial; C23 on C15 equatorial; C21 on C20 equatorial, 0.256
- 5: N4-C5-S6-C7 -2°; C5-S6-C7-C8 -70°; S6-C7-C8-C9 165°; C7-C8-C9-C10 56°; C8-C9-C10-C11 131°; C8 on C15 axial; C23 on C15 equatorial; C21 on C20 equatorial, 0.286

**c1cnnc(SC[C@@H](Cc2c[nH]cn2)[C@]23CCCC[C@H]2CCC3)c1**

- 1: N4-C5-S6-C7 0°; C5-S6-C7-C8 171°; S6-C7-C8-C9 -62°; C7-C8-C9-C10 -59°; C8-C9-C10-C11 112°; C8 on C15 axial; C23 on C15 equatorial; C21 on C20 axial, 0.000
- 2: N4-C5-S6-C7 8°; C5-S6-C7-C8 74°; S6-C7-C8-C9 68°; C7-C8-C9-C10 -140°; C8-C9-C10-C11 58°, 0.064
- 3: N4-C5-S6-C7 -178°; C5-S6-C7-C8 -105°; S6-C7-C8-C9 80°; C7-C8-C9-C10 76°; C8-C9-C10-C11 116°; C8 on C15 equatorial; C23 on C15 axial; C21 on C20 equatorial, 0.095
- 4: N4-C5-S6-C7 127°; C5-S6-C7-C8 -99°; S6-C7-C8-C9 -53°; C7-C8-C9-C10 -54°; C8-C9-C10-C11 120°; C8 on C15 axial; C23 on C15 equatorial; C21 on C20 axial, 0.125
- 5: N4-C5-S6-C7 -151°; C5-S6-C7-C8 56°; S6-C7-C8-C9 53°; C7-C8-C9-C10 -98°; C8-C9-C10-C11 125°, 0.137